Calculated geometry and vibrations (gas phase, Å, at the energy minimum):

O=C1CC[C@@H](O)C[C@@H]1C(F)(F)F, C7H9F3O2:

21
O=C1CC[C@@H](O)C[C@@H]1C(F)(F)F C7H9F3O2
O -0.344 1.875 -1.754
C -0.335 1.221 -0.738
C 0.130 1.759 0.592
C 1.258 0.889 1.157
C 0.848 -0.570 1.235
O -0.208 -0.648 2.188
C 0.400 -1.089 -0.126
C -0.753 -0.245 -0.685
C -1.232 -0.774 -2.015
F -1.623 -2.057 -1.888
F -0.279 -0.754 -2.948
F -2.281 -0.096 -2.477
H -0.714 1.736 1.284
H 0.447 2.789 0.454
H 2.140 0.969 0.519
H 1.534 1.238 2.151
H 1.701 -1.164 1.577
H -0.423 -1.572 2.332
H 1.245 -1.060 -0.817
H 0.084 -2.130 -0.044
H -1.598 -0.318 0.003

Frequencies (harmonic, cm-1): 64, 82, 114, 165, 190, 210, 274, 297, 333, 376, 384, 421, 480, 519, 561, 580, 630, 698, 744, 779, 840, 857, 909, 961, 977, 1020, 1057, 1090, 1115, 1134, 1153, 1167, 1207, 1226, 1257, 1279, 1306, 1334, 1342, 1354, 1388, 1393, 1428, 1438, 1479, 1489, 1504, 1788, 3026, 3048, 3055, 3058, 3070, 3100, 3110, 3133, 3840
Zero-point energy: 424 kJ/mol
Entropy at 298.15 K (vibrations below 60 cm^-1 counted as 60): 428.7 J/(mol K)
Rotational constants (GHz): 1.508, 0.725, 0.583

O=C1CC[C@@H](O)C[C@H]1C(F)(F)F, C7H9F3O2:

21
O=C1CC[C@@H](O)C[C@H]1C(F)(F)F C7H9F3O2
O 1.360 -0.093 -2.238
C 0.919 -0.367 -1.149
C 1.789 -0.635 0.055
C 1.409 0.284 1.218
C -0.069 0.181 1.537
O -0.323 1.090 2.594
C -0.912 0.508 0.312
C -0.577 -0.438 -0.848
C -1.439 -0.162 -2.059
F -1.269 1.070 -2.536
F -1.209 -1.028 -3.044
F -2.740 -0.280 -1.733
H 1.642 -1.679 0.350
H 2.827 -0.507 -0.239
H 1.991 0.037 2.104
H 1.630 1.322 0.961
H -0.292 -0.844 1.861
H -1.251 1.036 2.831
H -0.713 1.540 0.017
H -1.973 0.429 0.552
H -0.801 -1.466 -0.545

Frequencies (harmonic, cm-1): 63, 82, 117, 151, 202, 229, 274, 285, 325, 334, 372, 431, 483, 498, 521, 569, 588, 702, 723, 777, 848, 865, 916, 972, 999, 1064, 1078, 1104, 1116, 1126, 1148, 1175, 1216, 1229, 1272, 1291, 1310, 1317, 1332, 1349, 1359, 1402, 1426, 1448, 1480, 1498, 1515, 1791, 2976, 3033, 3046, 3051, 3054, 3103, 3112, 3129, 3839
Zero-point energy: 423 kJ/mol
Entropy at 298.15 K (vibrations below 60 cm^-1 counted as 60): 431.0 J/(mol K)
Rotational constants (GHz): 1.477, 0.689, 0.533

NS(=O)(=O)Cc1ccncc1, C6H8N2O2S:

19
NS(=O)(=O)Cc1ccncc1 C6H8N2O2S
N 2.446 0.228 0.166
S 1.862 -0.695 -1.059
O 1.466 0.162 -2.130
O 2.783 -1.767 -1.258
C 0.384 -1.396 -0.357
C -0.605 -0.359 0.077
C -1.410 0.304 -0.845
C -2.305 1.261 -0.385
N -2.447 1.592 0.901
C -1.668 0.952 1.776
C -0.740 -0.018 1.418
H 2.347 1.215 -0.023
H 3.391 -0.039 0.400
H 0.708 -2.026 0.468
H -0.010 -2.025 -1.155
H -1.331 0.089 -1.901
H -2.941 1.789 -1.084
H -1.793 1.229 2.815
H -0.135 -0.498 2.175

Frequencies (harmonic, cm-1): 35, 68, 89, 197, 238, 265, 307, 362, 384, 413, 475, 493, 540, 601, 628, 678, 736, 765, 832, 857, 883, 896, 928, 981, 1004, 1009, 1089, 1094, 1105, 1152, 1188, 1235, 1244, 1269, 1300, 1371, 1415, 1446, 1459, 1532, 1591, 1613, 1648, 3076, 3144, 3175, 3179, 3197, 3207, 3539, 3653
Zero-point energy: 380 kJ/mol
Entropy at 298.15 K (vibrations below 60 cm^-1 counted as 60): 415.5 J/(mol K)
Rotational constants (GHz): 2.450, 0.597, 0.555

C#CBCC=O, C4H5BO:

11
C#CBCC=O C4H5BO
C -0.796 -2.459 -0.011
C -0.109 -1.513 -0.335
B 0.766 -0.342 -0.733
C 0.439 1.122 -0.282
C -0.376 1.235 0.968
O -0.003 1.801 1.967
H -1.395 -3.291 0.273
H 1.696 -0.543 -1.445
H 1.319 1.760 -0.224
H -0.178 1.489 -1.118
H -1.363 0.741 0.940

Frequencies (harmonic, cm-1): 51, 108, 135, 249, 285, 467, 496, 633, 642, 749, 799, 844, 950, 961, 1066, 1171, 1218, 1255, 1408, 1428, 1779, 2106, 2650, 2940, 2974, 3117, 3448
Zero-point energy: 203 kJ/mol
Entropy at 298.15 K (vibrations below 60 cm^-1 counted as 60): 348.0 J/(mol K)
Rotational constants (GHz): 7.330, 2.055, 1.685

COC(=O)C[Si@@](C)(CC#N)n1ncnn1, C7H11N5O2Si:

26
COC(=O)C[Si@@](C)(CC#N)n1ncnn1 C7H11N5O2Si
C 0.840 3.364 2.528
O -0.076 2.691 1.650
C 0.413 1.603 1.062
O 1.548 1.205 1.223
C -0.579 0.904 0.180
Si 0.259 -0.583 -0.564
C 1.600 -0.226 -1.778
C 0.795 -1.825 0.737
C -0.159 -1.851 1.834
N -0.951 -1.801 2.676
N -1.062 -1.428 -1.441
N -2.118 -0.810 -1.979
C -2.737 -1.808 -2.583
N -2.097 -2.990 -2.434
N -1.040 -2.732 -1.714
H 1.160 2.691 3.318
H 1.707 3.708 1.972
H 0.285 4.200 2.935
H -1.443 0.604 0.776
H -0.955 1.587 -0.583
H 2.429 0.277 -1.282
H 1.965 -1.152 -2.223
H 1.232 0.413 -2.581
H 1.773 -1.532 1.117
H 0.866 -2.815 0.285
H -3.655 -1.693 -3.129

Frequencies (harmonic, cm-1): 11, 23, 34, 59, 63, 98, 113, 135, 149, 156, 169, 184, 194, 205, 245, 280, 309, 359, 383, 465, 491, 548, 667, 696, 704, 717, 731, 742, 771, 820, 834, 868, 899, 914, 956, 1014, 1027, 1039, 1129, 1154, 1166, 1183, 1185, 1196, 1203, 1225, 1234, 1294, 1298, 1316, 1343, 1423, 1436, 1461, 1466, 1475, 1483, 1498, 1506, 1750, 2287, 3039, 3061, 3065, 3070, 3112, 3124, 3126, 3137, 3155, 3187, 3295
Zero-point energy: 503 kJ/mol
Entropy at 298.15 K (vibrations below 60 cm^-1 counted as 60): 557.7 J/(mol K)
Rotational constants (GHz): 0.938, 0.333, 0.310

Nc1cnc(S(=O)(=O)N[C@@H]2CCC[C@@H](C(F)(F)F)C2)cn1, C11H15F3N4O2S:

36
Nc1cnc(S(=O)(=O)N[C@@H]2CCC[C@@H](C(F)(F)F)C2)cn1 C11H15F3N4O2S
N -1.305 -4.617 0.514
C -0.606 -3.648 -0.140
C 0.365 -2.870 0.534
N 1.015 -1.900 -0.072
C 0.705 -1.685 -1.358
S 1.600 -0.395 -2.174
O 0.877 -0.102 -3.369
O 2.970 -0.781 -2.192
N 1.508 0.908 -1.217
C 0.307 1.746 -1.129
C 0.703 3.086 -0.517
C 1.051 2.959 0.964
C -0.090 2.320 1.749
C -0.467 0.968 1.144
C -1.591 0.323 1.915
F -1.256 0.117 3.197
F -1.924 -0.873 1.406
F -2.704 1.069 1.917
C -0.836 1.115 -0.331
C -0.244 -2.436 -2.025
N -0.903 -3.429 -1.418
H -0.931 -4.990 1.366
H -1.826 -5.250 -0.067
H 0.588 -3.050 1.579
H 2.083 0.814 -0.393
H -0.020 1.895 -2.156
H -0.146 3.766 -0.624
H 1.536 3.507 -1.079
H 1.277 3.942 1.374
H 1.961 2.364 1.091
H 0.188 2.199 2.796
H -0.963 2.976 1.717
H 0.374 0.275 1.235
H -1.710 1.766 -0.420
H -1.108 0.151 -0.759
H -0.480 -2.237 -3.060

Frequencies (harmonic, cm-1): 12, 33, 49, 60, 72, 105, 120, 146, 167, 180, 204, 241, 258, 285, 296, 320, 346, 365, 388, 393, 408, 418, 425, 445, 450, 468, 487, 507, 539, 562, 575, 586, 592, 631, 652, 705, 718, 790, 802, 841, 860, 880, 899, 909, 918, 925, 934, 972, 1017, 1036, 1046, 1065, 1068, 1080, 1120, 1137, 1156, 1171, 1185, 1190, 1212, 1237, 1251, 1281, 1294, 1317, 1321, 1328, 1333, 1346, 1347, 1377, 1381, 1395, 1398, 1406, 1417, 1438, 1466, 1485, 1493, 1506, 1507, 1515, 1586, 1616, 1655, 3021, 3037, 3041, 3044, 3054, 3088, 3101, 3103, 3103, 3109, 3167, 3213, 3593, 3601, 3728
Zero-point energy: 730 kJ/mol
Entropy at 298.15 K (vibrations below 60 cm^-1 counted as 60): 588.4 J/(mol K)
Rotational constants (GHz): 0.335, 0.292, 0.179